Calculated reaction energies (isolated molecules, 298.15 K, machine-learned potential, ±0.6 kcal/mol):

{"reaction": "CN1CCN(C)CC1 + ClCl (chlorine) ⇌ CN1CCN(CCl)CC1 + Cl (hydrogen chloride)", "heat_of_reaction_kcal_per_mol": -34.1}
{"reaction": "CN1CCN(C)CC1 + ClCl (chlorine) ⇌ CN1CCN(C)C(Cl)C1 + Cl (hydrogen chloride)", "heat_of_reaction_kcal_per_mol": -34.7}
{"reaction": "CN1CCN(Cl)CC1 + ClCl (chlorine) ⇌ ClCN1CCN(Cl)CC1 + Cl (hydrogen chloride)", "heat_of_reaction_kcal_per_mol": -32.2}
{"reaction": "CN1CCN(Cl)CC1 + ClCl (chlorine) ⇌ CN1CCN(Cl)CC1Cl + Cl (hydrogen chloride)", "heat_of_reaction_kcal_per_mol": -30.7}
{"reaction": "CN1CCN(S)CC1 + ClCl (chlorine) ⇌ SN1CCN(CCl)CC1 + Cl (hydrogen chloride)", "heat_of_reaction_kcal_per_mol": -34.0}
{"reaction": "CN1CCN(S)CC1 + ClCl (chlorine) ⇌ CN1CCN(S)CC1Cl + Cl (hydrogen chloride)", "heat_of_reaction_kcal_per_mol": -36.3}
{"reaction": "CN1CCNCC1 + ClCl (chlorine) ⇌ CN1CCNCC1Cl + Cl (hydrogen chloride)", "heat_of_reaction_kcal_per_mol": -36.9}
{"reaction": "CN1CCNCC1 + ClCl (chlorine) ⇌ CN1CCNC(Cl)C1 + Cl (hydrogen chloride)", "heat_of_reaction_kcal_per_mol": -32.2}
{"reaction": "CON1CCN(S)CC1 + ClCl (chlorine) ⇌ CON1CCN(S)CC1Cl + Cl (hydrogen chloride)", "heat_of_reaction_kcal_per_mol": -30.9}
{"reaction": "CON1CCN(S)CC1 + ClCl (chlorine) ⇌ SN1CCN(OCCl)CC1 + Cl (hydrogen chloride)", "heat_of_reaction_kcal_per_mol": -29.9}
{"reaction": "CSN1CCN(C)CC1 + ClCl (chlorine) ⇌ CN1CCN(SCCl)CC1 + Cl (hydrogen chloride)", "heat_of_reaction_kcal_per_mol": -28.6}
{"reaction": "CSN1CCN(C)CC1 + ClCl (chlorine) ⇌ CSN1CCN(C)C(Cl)C1 + Cl (hydrogen chloride)", "heat_of_reaction_kcal_per_mol": -30.8}
{"reaction": "CSN1CCN(S)CC1 + ClCl (chlorine) ⇌ CSN1CCN(S)CC1Cl + Cl (hydrogen chloride)", "heat_of_reaction_kcal_per_mol": -29.4}
{"reaction": "CSN1CCN(S)CC1 + ClCl (chlorine) ⇌ CSN1CCN(S)C(Cl)C1 + Cl (hydrogen chloride)", "heat_of_reaction_kcal_per_mol": -32.6}
{"reaction": "CSN1CCNCC1 + ClCl (chlorine) ⇌ ClCSN1CCNCC1 + Cl (hydrogen chloride)", "heat_of_reaction_kcal_per_mol": -27.4}
{"reaction": "CSN1CCNCC1 + ClCl (chlorine) ⇌ CSN1CCNCC1Cl + Cl (hydrogen chloride)", "heat_of_reaction_kcal_per_mol": -29.5}
{"reaction": "FN1CCN(F)CC1 + ClCl (chlorine) ⇌ FN1CCN(F)C(Cl)C1 + Cl (hydrogen chloride)", "heat_of_reaction_kcal_per_mol": -28.2}
{"reaction": "FN1CCN(S)CC1 + ClCl (chlorine) ⇌ FN1CCN(S)C(Cl)C1 + Cl (hydrogen chloride)", "heat_of_reaction_kcal_per_mol": -30.7}
{"reaction": "FN1CCN(S)CC1 + ClCl (chlorine) ⇌ FN1CCN(S)CC1Cl + Cl (hydrogen chloride)", "heat_of_reaction_kcal_per_mol": -29.5}
{"reaction": "NCN1CCN(F)CC1 + ClCl (chlorine) ⇌ NC(Cl)N1CCN(F)CC1 + Cl (hydrogen chloride)", "heat_of_reaction_kcal_per_mol": -36.6}
{"reaction": "NCN1CCN(F)CC1 + ClCl (chlorine) ⇌ NCN1CCN(F)CC1Cl + Cl (hydrogen chloride)", "heat_of_reaction_kcal_per_mol": -32.2}
{"reaction": "NCN1CCN(S)CC1 + ClCl (chlorine) ⇌ NCN1CCN(S)CC1Cl + Cl (hydrogen chloride)", "heat_of_reaction_kcal_per_mol": -31.9}
{"reaction": "NCN1CCN(S)CC1 + ClCl (chlorine) ⇌ NCN1CCN(S)C(Cl)C1 + Cl (hydrogen chloride)", "heat_of_reaction_kcal_per_mol": -33.2}